Molecules relaxed and distorted: calculated positions (Å); atoms in the order of the SMILES, hydrogens last

**CN(C)/C=C/C=N\c1ccncc1**

11.7 kcal/mol higher:
atom,x (Å),y (Å),z (Å)
C1,-3.462,2.110,-0.415
N2,-2.136,1.667,-0.518
C3,-1.102,2.502,0.098
C4,-1.918,0.318,-0.655
C5,-0.685,-0.327,-0.440
C6,-0.649,-1.722,-0.636
N7,0.405,-2.476,-0.460
C8,1.517,-1.972,0.087
C9,1.767,-1.932,1.437
C10,3.000,-1.449,1.914
N11,3.965,-0.924,1.124
C12,3.695,-0.965,-0.182
C13,2.516,-1.465,-0.767
H14,-4.146,1.458,-1.057
H15,-3.830,2.120,0.596
H16,-3.555,3.102,-0.870
H17,-0.144,2.325,-0.415
H18,-1.411,3.530,-0.036
H19,-0.972,2.235,1.166
H20,-2.743,-0.280,-1.056
H21,0.151,0.110,0.037
H22,-1.506,-2.203,-1.064
H23,1.062,-2.354,2.114
H24,3.208,-1.458,2.959
H25,4.518,-0.573,-0.813
H26,2.421,-1.417,-1.878

Relaxed:
atom,x (Å),y (Å),z (Å)
C1,-3.485,2.113,-0.460
N2,-2.117,1.651,-0.556
C3,-1.113,2.475,0.076
C4,-1.880,0.321,-0.685
C5,-0.726,-0.331,-0.399
C6,-0.625,-1.742,-0.675
N7,0.384,-2.510,-0.474
C8,1.555,-1.957,0.058
C9,1.800,-1.970,1.430
C10,2.999,-1.452,1.900
N11,3.956,-0.940,1.120
C12,3.712,-0.947,-0.194
C13,2.549,-1.437,-0.771
H14,-4.130,1.461,-1.042
H15,-3.842,2.122,0.575
H16,-3.560,3.122,-0.860
H17,-0.152,2.330,-0.414
H18,-1.399,3.519,-0.025
H19,-1.000,2.239,1.139
H20,-2.715,-0.242,-1.087
H21,0.124,0.178,0.031
H22,-1.508,-2.218,-1.097
H23,1.066,-2.377,2.112
H24,3.202,-1.448,2.964
H25,4.492,-0.535,-0.823
H26,2.412,-1.421,-1.842

**N#Cc1ccc(C[C@@H](Cl)CN)cc1**

Relaxed:
atom,x (Å),y (Å),z (Å)
N1,-5.351,-1.012,0.340
C2,-4.199,-0.912,0.412
C3,-2.773,-0.782,0.498
C4,-2.197,-0.172,1.613
C5,-0.817,-0.049,1.688
C6,0.003,-0.524,0.664
C7,1.495,-0.351,0.742
C8,1.912,1.042,0.281
Cl9,3.691,1.207,0.514
C10,1.573,1.355,-1.165
N11,2.126,0.348,-2.061
C12,-0.587,-1.133,-0.445
C13,-1.965,-1.267,-0.531
H14,-2.828,0.195,2.409
H15,-0.370,0.417,2.557
H16,1.832,-0.488,1.769
H17,1.994,-1.087,0.117
H18,1.470,1.802,0.924
H19,0.486,1.336,-1.258
H20,1.907,2.375,-1.378
H21,3.137,0.402,-2.049
H22,1.835,0.532,-3.011
H23,0.046,-1.496,-1.244
H24,-2.420,-1.742,-1.388

104.1 kcal/mol higher:
atom,x (Å),y (Å),z (Å)
N1,-5.350,-0.999,0.420
C2,-4.174,-0.909,0.481
C3,-2.811,-0.702,0.609
C4,-2.258,-0.146,1.641
C5,-0.814,0.023,1.724
C6,-0.083,-0.496,0.782
C7,1.465,-0.367,0.651
C8,1.899,0.996,0.203
Cl9,3.850,1.283,0.526
C10,1.590,1.413,-1.058
N11,2.115,0.271,-1.983
C12,-0.542,-1.242,-0.459
C13,-2.005,-1.152,-0.450
H14,-2.922,0.197,2.401
H15,-0.210,0.476,2.458
H16,1.803,-0.547,1.610
H17,1.969,-1.014,0.186
H18,1.434,1.707,0.848
H19,0.577,1.441,-1.150
H20,1.889,2.488,-1.434
H21,3.240,0.304,-2.020
H22,1.897,0.474,-2.904
H23,-0.097,-1.571,-1.202
H24,-2.440,-1.655,-1.272